**Tautomers, computed (isolated molecules, 298.15 K, from a machine-learned potential, ±0.7 kcal/mol)**

tautomer A: tautomer B | ΔH (A to B) (kcal/mol) | ΔG (A to B) (kcal/mol) | B at equilibrium (%)
COC(=O)CC(=O)Nc1cccc(C(C)=O)c1: COC(=O)CC(O)=Nc1cccc(C(C)=O)c1 | 12.5 | 13.1 | <1
COC(=O)CC(=O)Nc1cccc(C(C)=O)c1: C=C(O)c1cccc(NC(=O)CC(=O)OC)c1 | 12.9 | 13.3 | <1
COC(=O)CC(=O)Nc1cccc(C(C)=O)c1: COC(O)=CC(O)=Nc1cccc(C(C)=O)c1 | 23.3 | 24.2 | <1
COC(=O)CC(=O)Nc1cccc(C(C)=O)c1: C=C(O)c1cccc(NC(O)=CC(=O)OC)c1 | 22.9 | 24.1 | <1
COC(=O)CC(=O)Nc1cccc(C(F)(F)F)c1: COC(=O)CC(O)=Nc1cccc(C(F)(F)F)c1 | 12.2 | 12.7 | <1
COC(=O)CC(=O)Nc1cccc(C(F)(F)F)c1: COC(=O)C=C(O)Nc1cccc(C(F)(F)F)c1 | 9.3 | 10.3 | <1
COC(=O)CC(=O)Nc1cccc(C(F)(F)F)c1: COC(O)=CC(=O)Nc1cccc(C(F)(F)F)c1 | 11.1 | 12.0 | <1
COC(=O)CC(=O)Nc1cccc(C(F)(F)F)c1: COC(O)=CC(O)=Nc1cccc(C(F)(F)F)c1 | 23.2 | 24.3 | <1
COC(=O)CC(=O)Nc1cccc(C(N)=O)c1: COC(=O)C=C(O)Nc1cccc(C(N)=O)c1 | 9.7 | 10.5 | <1
COC(=O)CC(=O)Nc1cccc(C(N)=O)c1: COC(=O)CC(O)=Nc1cccc(C(N)=O)c1 | 14.5 | 14.6 | <1
COC(=O)CC(=O)Nc1cccc(C(N)=O)c1: COC(O)=CC(=O)Nc1cccc(C(=N)O)c1 | 22.9 | 23.9 | <1
COC(=O)CC(=O)Nc1cccc(C(N)=O)c1: COC(O)=CC(O)=Nc1cccc(C(N)=O)c1 | 24.1 | 25.4 | <1
COC(=O)CC(=O)Nc1cccc(C)c1: COC(O)=CC(=O)Nc1cccc(C)c1 | 11.0 | 11.7 | <1
COC(=O)CC(=O)Nc1cccc(C)c1: COC(=O)C=C(O)Nc1cccc(C)c1 | 8.5 | 9.0 | <1
COC(=O)CC(=O)Nc1cccc(C)c1: COC(O)=CC(O)=Nc1cccc(C)c1 | 23.1 | 23.7 | <1
COC(=O)CC(=O)Nc1cccc(C)c1: COC(=O)CC(O)=Nc1cccc(C)c1 | 12.6 | 12.7 | <1
COC(=O)CC(=O)Nc1cccc(C2CC2)c1: COC(=O)C=C(O)Nc1cccc(C2CC2)c1 | 8.9 | 9.6 | <1
COC(=O)CC(=O)Nc1cccc(C2CC2)c1: COC(=O)CC(O)=Nc1cccc(C2CC2)c1 | 13.9 | 13.9 | <1
COC(=O)CC(=O)Nc1cccc(C2CC2)c1: COC(O)=CC(O)=Nc1cccc(C2CC2)c1 | 23.0 | 23.8 | <1
COC(=O)CC(=O)Nc1cccc(C2CC2)c1: COC(O)=CC(=O)Nc1cccc(C2CC2)c1 | 10.9 | 11.6 | <1
COC(=O)CC(=O)Nc1cccc(CN)c1: COC(=O)CC(O)=Nc1cccc(CN)c1 | 12.4 | 13.1 | <1
COC(=O)CC(=O)Nc1cccc(CN)c1: COC(=O)C=C(O)Nc1cccc(CN)c1 | 8.4 | 9.2 | <1
COC(=O)CC(=O)Nc1cccc(CN)c1: COC(O)=CC(O)=Nc1cccc(CN)c1 | 22.6 | 23.3 | <1
COC(=O)CC(=O)Nc1cccc(CN)c1: COC(O)=CC(=O)Nc1cccc(CN)c1 | 11.2 | 11.9 | <1
COC(=O)CC(=O)Nc1cccc(F)c1: COC(=O)C=C(O)Nc1cccc(F)c1 | 9.2 | 9.9 | <1
COC(=O)CC(=O)Nc1cccc(F)c1: COC(O)=CC(=O)Nc1cccc(F)c1 | 11.3 | 12.0 | <1
COC(=O)CC(=O)Nc1cccc(F)c1: COC(O)=CC(O)=Nc1cccc(F)c1 | 23.6 | 24.1 | <1
COC(=O)CC(=O)Nc1cccc(F)c1: COC(=O)CC(O)=Nc1cccc(F)c1 | 12.7 | 12.8 | <1
COC(=O)CC(=O)Nc1cccc(N(C)C)c1: COC(O)=CC(=O)Nc1cccc(N(C)C)c1 | 12.0 | 12.7 | <1
COC(=O)CC(=O)Nc1cccc(N(C)C)c1: COC(=O)CC(O)=Nc1cccc(N(C)C)c1 | 12.3 | 12.6 | <1
COC(=O)CC(=O)Nc1cccc(N(C)C)c1: COC(O)=CC(O)=Nc1cccc(N(C)C)c1 | 22.6 | 23.4 | <1
COC(=O)CC(=O)Nc1cccc(N(C)C)c1: COC(=O)C=C(O)Nc1cccc(N(C)C)c1 | 8.4 | 9.1 | <1
COC(=O)CC(=O)Nc1cccc(N)c1: COC(O)=CC(=O)Nc1cccc(N)c1 | 10.9 | 11.6 | <1
COC(=O)CC(=O)Nc1cccc(N)c1: COC(O)=CC(O)=Nc1cccc(N)c1 | 22.6 | 23.4 | <1
COC(=O)CC(=O)Nc1cccc(N)c1: COC(=O)C=C(O)Nc1cccc(N)c1 | 8.9 | 9.6 | <1
COC(=O)CC(=O)Nc1cccc(N)c1: COC(=O)CC(O)=Nc1cccc(N)c1 | 12.6 | 12.7 | <1
COC(=O)CC(=O)Nc1cccc(NC(C)=O)c1: COC(=O)CC(=O)Nc1cccc(N=C(C)O)c1 | 8.9 | 9.5 | <1
COC(=O)CC(=O)Nc1cccc(NC(C)=O)c1: COC(=O)C=C(O)Nc1cccc(NC(C)=O)c1 | 7.9 | 8.6 | <1
COC(=O)CC(=O)Nc1cccc(NC(C)=O)c1: C=C(O)Nc1cccc(NC(=O)CC(=O)OC)c1 | 23.6 | 24.3 | <1
COC(=O)CC(=O)Nc1cccc(NC(C)=O)c1: COC(O)=CC(=O)Nc1cccc(NC(C)=O)c1 | 9.6 | 10.2 | <1
COC(=O)CC(=O)Nc1cccc(O)c1: COC(=O)CC(O)=Nc1cccc(O)c1 | 13.0 | 13.1 | <1
COC(=O)CC(=O)Nc1cccc(O)c1: COC(=O)C=C(O)NC1=CC=CC(=O)C1 | 25.8 | 25.7 | <1
COC(=O)CC(=O)Nc1cccc(O)c1: COC(=O)C=C(O)N=C1C=CC=C(O)C1 | 34.5 | 34.7 | <1
COC(=O)CC(=O)Nc1cccc(O)c1: COC(O)=CC(=O)N=C1C=CC=C(O)C1 | 39.6 | 39.7 | <1
COC(=O)CC(=O)Nc1cccc(S(C)(=O)=O)c1: COC(=O)C=C(O)Nc1cccc(S(C)(=O)=O)c1 | 9.6 | 10.4 | <1
COC(=O)CC(=O)Nc1cccc(S(C)(=O)=O)c1: COC(O)=CC(O)=Nc1cccc(S(C)(=O)=O)c1 | 23.1 | 23.9 | <1
COC(=O)CC(=O)Nc1cccc(S(C)(=O)=O)c1: COC(=O)CC(O)=Nc1cccc(S(C)(=O)=O)c1 | 12.4 | 12.8 | <1
COC(=O)CC(=O)Nc1cccc(S(C)(=O)=O)c1: COC(O)=CC(=O)Nc1cccc(S(C)(=O)=O)c1 | 10.9 | 11.6 | <1